## Electron affinities of radicals, computed (isolated molecules, 298.15 K, ±2 kJ/mol)

| radical | anion | electron affinity (kJ/mol) |
| --- | --- | --- |
| Cc1ccc(N(C)C)cc1[NH] | Cc1ccc(N(C)C)cc1[NH-] | 153 |
| Cc1ccc([S])c(C(F)(F)F)c1 | Cc1ccc([S-])c(C(F)(F)F)c1 | 257 |